Proton affinities (computed, isolated molecules, 298.15 K, ±0.02 eV)

**C=CN1CCC(C#N)CC1=O**

{"ion_formed": "C=CN1CCC(C#N)CC1=[OH+]", "atom": "O", "proton_affinity_ev": 9.092}
{"ion_formed": "C=CN1CCC(C#[NH+])CC1=O", "atom": "N", "proton_affinity_ev": 8.101}

**C=CN1CCC(C(=O)O)CC1=O**

{"ion_formed": "C=CN1CCC(C(=O)O)CC1=[OH+]", "atom": "O", "proton_affinity_ev": 9.413}

**C=CN1CCC(C(=O)OC)CC1=O**

{"ion_formed": "C=CN1CCC(C(=O)OC)CC1=[OH+]", "atom": "O", "proton_affinity_ev": 9.497}
{"ion_formed": "C=CN1CCC(C(=[OH+])OC)CC1=O", "atom": "O", "proton_affinity_ev": 8.683}
{"ion_formed": "C=CN1CCC(C(=O)[OH+]C)CC1=O", "atom": "O", "proton_affinity_ev": 7.618}

**C=CN1CCC(C(C)=O)CC1=O**

{"ion_formed": "C=CN1CCC(C(C)=O)CC1=[OH+]", "atom": "O", "proton_affinity_ev": 9.501}
{"ion_formed": "C=CN1CCC(C(C)=[OH+])CC1=O", "atom": "O", "proton_affinity_ev": 8.393}

**C=CN1CCC(C(F)(F)F)CC1=O**

{"ion_formed": "C=CN1CCC(C(F)(F)F)CC1=[OH+]", "atom": "O", "proton_affinity_ev": 9.156}

**C=CN1CCC(C(N)=O)CC1=O**

{"ion_formed": "C=CN1CCC(C(N)=O)CC1=[OH+]", "atom": "O", "proton_affinity_ev": 9.573}
{"ion_formed": "C=CN1CCC(C(N)=[OH+])CC1=O", "atom": "O", "proton_affinity_ev": 9.062}

**C=CN1CCC(C)CC1=O**

{"ion_formed": "C=CN1CCC(C)CC1=[OH+]", "atom": "O", "proton_affinity_ev": 9.438}

**C=CN1CCC(CC)CC1=O**

{"ion_formed": "C=CN1CCC(CC)CC1=[OH+]", "atom": "O", "proton_affinity_ev": 9.466}

**C=CN1CCC(CN)CC1=O**

{"ion_formed": "C=CN1CCC(C[NH3+])CC1=O", "atom": "N", "proton_affinity_ev": 9.660}
{"ion_formed": "C=CN1CCC(CN)CC1=[OH+]", "atom": "O", "proton_affinity_ev": 9.559}

**C=CN1CCC(Cc2ccccc2)CC1=O**

{"ion_formed": "C=CN1CCC(Cc2ccccc2)CC1=[OH+]", "atom": "O", "proton_affinity_ev": 9.507}

**C=CN1CCC(Cl)CC1=O**

{"ion_formed": "C=CN1CCC(Cl)CC1=[OH+]", "atom": "O", "proton_affinity_ev": 9.256}

**C=CN1CCC(N(C)C)CC1=O**

{"ion_formed": "C=CN1CCC([NH+](C)C)CC1=O", "atom": "N", "proton_affinity_ev": 9.805}
{"ion_formed": "C=CN1CCC(N(C)C)CC1=[OH+]", "atom": "O", "proton_affinity_ev": 9.523}